Calculated conformers (isolated molecules, atoms numbered as in the SMILES, hydrogens last, from a machine-learned potential, ±0.4 kJ/mol)

**CC(=O)Cc1ccc(C(F)F)s1**

conformer: shape | energy above the lowest (kJ/mol)
1: C1-C2-C4-C5 67°; C2-C4-C5-C6 69°; C7-C8-C9-F10 123° | 0.0
2: C1-C2-C4-C5 -66°; C2-C4-C5-C6 -65°; C7-C8-C9-F10 15° | 2.7
3: C1-C2-C4-C5 179°; C2-C4-C5-C6 101°; C7-C8-C9-F10 17° | 4.9

**CC(=O)Cc1ccc(CF)s1**

1: C1-C2-C4-C5 61°; C2-C4-C5-C6 72°; C7-C8-C9-F10 -103° | 0.0
2: C1-C2-C4-C5 -49°; C2-C4-C5-C6 108°; C7-C8-C9-F10 102° | 0.3
3: C1-C2-C4-C5 71°; C2-C4-C5-C6 66°; C7-C8-C9-F10 104° | 0.5
4: C1-C2-C4-C5 75°; C2-C4-C5-C6 66°; C7-C8-C9-F10 104° | 0.5
5: C1-C2-C4-C5 64°; C2-C4-C5-C6 64°; C7-C8-C9-F10 101° | 0.6

**CC(=O)Cc1ccc(Cl)s1**

1: C1-C2-C4-C5 -50°; C2-C4-C5-C6 109° | 0.0
2: C1-C2-C4-C5 -71°; C2-C4-C5-C6 -65° | 0.6
3: C1-C2-C4-C5 -68°; C2-C4-C5-C6 -67° | 0.7

**CC(=O)Cc1ccc(NC(C)=O)s1**

1: C1-C2-C4-C5 73°; C2-C4-C5-C6 68°; C7-C8-N9-C10 -180°; C8-N9-C10-C11 -177° | 0.0
2: C1-C2-C4-C5 -56°; C2-C4-C5-C6 107°; C7-C8-N9-C10 -4°; C8-N9-C10-C11 -178° | 4.6
3: C1-C2-C4-C5 160°; C2-C4-C5-C6 62°; C7-C8-N9-C10 -178°; C8-N9-C10-C11 177° | 5.7
4: C1-C2-C4-C5 60°; C2-C4-C5-C6 70°; C7-C8-N9-C10 1°; C8-N9-C10-C11 177° | 7.2
5: C1-C2-C4-C5 -175°; C2-C4-C5-C6 -102°; C7-C8-N9-C10 1°; C8-N9-C10-C11 177° | 10.0

**CC(=O)Cc1ccc(O)s1**

1: C1-C2-C4-C5 49°; C2-C4-C5-C6 -109°; C7-C8-O9-H18 -1° | 0.0
2: C1-C2-C4-C5 53°; C2-C4-C5-C6 -109°; C7-C8-O9-H18 -178° | 1.1
3: C1-C2-C4-C5 -68°; C2-C4-C5-C6 -68°; C7-C8-O9-H18 -3° | 1.3
4: C1-C2-C4-C5 61°; C2-C4-C5-C6 70°; C7-C8-O9-H18 179° | 3.5

**CC(=O)Cc1ccc(OC(C)=O)s1**

1: C1-C2-C4-C5 51°; C2-C4-C5-C6 -108°; C7-C8-O9-C10 8°; C8-O9-C10-C11 180° | 0.0
2: C1-C2-C4-C5 66°; C2-C4-C5-C6 66°; C7-C8-O9-C10 -99°; C8-O9-C10-C11 -179° | 0.1
3: C1-C2-C4-C5 -57°; C2-C4-C5-C6 111°; C7-C8-O9-C10 91°; C8-O9-C10-C11 178° | 0.4
4: C1-C2-C4-C5 68°; C2-C4-C5-C6 -112°; C7-C8-O9-C10 30°; C8-O9-C10-C11 178° | 0.5
5: C1-C2-C4-C5 67°; C2-C4-C5-C6 69°; C7-C8-O9-C10 114°; C8-O9-C10-C11 -178° | 1.4